# Isomers, calculated (isolated molecules, 298.15 K)

## C19H29N3OS (±1 kcal/mol)

isomer	ΔH relative to the lowest isomer listed (kcal/mol)
CC(C)OCc1ccnc(/C=N/[C@H]2C[C@H]3CCSCCC[C@H]3N2)c1	0.0
CSc1ccn(CC(C)(C)C)c1O[C@H](c1ccnnc1)C(C)(C)C	10.0

## C16H28N2O3S2 (±1 kcal/mol)

isomer	ΔH relative to the lowest isomer listed (kcal/mol)
C=C[C@H]1CC[C@](NCC#N)(SCC(C)(C)C[C@@H](C)S(C)(=O)=O)O1	0.0
CCO[C@]1(/C=N/O)CC[C@@H](O[C@]23CCSC[C@@H]2CCCSC3)N1	21.5
CO[C@H]1[C@H]2C[C@@H](N(C)C)[C@@H]3C[C@H](S)N[C@H]3[C@@H](SC)[C@H]2[C@]1(O)C=O	22.1

## C12H13F (±0.2 kcal/mol)

isomer	ΔH relative to the lowest isomer listed (kcal/mol)
FC/C=C/c1cccc(C2CC2)c1	0.0
FC/C=C\c1cccc(C2CC2)c1	1.4

## C11H16N2O4Si (±0.3 kcal/mol)

isomer	ΔH relative to the lowest isomer listed (kcal/mol)
CO[C@]1([Si](C)(C)C)Cc2oc(C(=O)/C=N/O)nc21	0.0
CO[C@]1([Si](C)(C)C)Cc2oc(C(=O)/C=N\O)nc21	2.9